## Calculated tautomers (isolated molecules, 298.15 K, ±0.5 kcal/mol)

{"tautomer_a": "COCC(O)C(O)C(N)=O", "tautomer_b": "COCC(O)C(O)C(=N)O", "delta_h_a_to_b_kcal_per_mol": 12.7, "delta_g_a_to_b_kcal_per_mol": 13.2}
{"tautomer_a": "COCC(O)C(O)C(N)=O", "tautomer_b": "COC=C(O)C(O)C(N)O", "delta_h_a_to_b_kcal_per_mol": 26.7, "delta_g_a_to_b_kcal_per_mol": 26.0}
{"tautomer_a": "COCC(O)C(O)C(N)=O", "tautomer_b": "COCC(O)C(=O)C(N)O", "delta_h_a_to_b_kcal_per_mol": 19.8, "delta_g_a_to_b_kcal_per_mol": 19.2}
{"tautomer_a": "COCC(O)C(O)C(N)=O", "tautomer_b": "COCC(O)C(O)=C(N)O", "delta_h_a_to_b_kcal_per_mol": 25.6, "delta_g_a_to_b_kcal_per_mol": 25.2}
{"tautomer_a": "COc1ccc(CC(O)C(O)[N+](=O)[O-])cc1", "tautomer_b": "COc1ccc(CC(O)C(O)=[N+]([O-])O)cc1", "delta_h_a_to_b_kcal_per_mol": 11.8, "delta_g_a_to_b_kcal_per_mol": 11.1}
{"tautomer_a": "Cc1ccc(CC(O)C(O)C(=O)O)cc1", "tautomer_b": "Cc1ccc(C=C(O)C(O)C(O)O)cc1", "delta_h_a_to_b_kcal_per_mol": 20.9, "delta_g_a_to_b_kcal_per_mol": 20.4}
{"tautomer_a": "Cc1ccc(CC(O)C(O)C(=O)O)cc1", "tautomer_b": "Cc1ccc(CC(O)C(=O)C(O)O)cc1", "delta_h_a_to_b_kcal_per_mol": 16.6, "delta_g_a_to_b_kcal_per_mol": 16.1}
{"tautomer_a": "Cc1ccc(CC(O)C(O)C(=O)O)cc1", "tautomer_b": "Cc1ccc(CC(O)=C(O)C(O)O)cc1", "delta_h_a_to_b_kcal_per_mol": 24.4, "delta_g_a_to_b_kcal_per_mol": 23.4}
{"tautomer_a": "Cc1ccc(CC(O)C(O)C(=O)O)cc1", "tautomer_b": "Cc1ccc(CC(=O)C(O)C(O)O)cc1", "delta_h_a_to_b_kcal_per_mol": 12.7, "delta_g_a_to_b_kcal_per_mol": 12.1}
{"tautomer_a": "N#CCC(O)C(O)C=O", "tautomer_b": "N#CCC(=O)C(O)CO", "delta_h_a_to_b_kcal_per_mol": -1.0, "delta_g_a_to_b_kcal_per_mol": -1.2}
{"tautomer_a": "N#CCC(O)C(O)C=O", "tautomer_b": "N#CC=C(O)C(O)CO", "delta_h_a_to_b_kcal_per_mol": 3.9, "delta_g_a_to_b_kcal_per_mol": 3.9}
{"tautomer_a": "N#CCC(O)C(O)C=O", "tautomer_b": "N#CCC(O)C(O)=CO", "delta_h_a_to_b_kcal_per_mol": 7.5, "delta_g_a_to_b_kcal_per_mol": 7.1}
{"tautomer_a": "N#CCC(O)C(O)C=O", "tautomer_b": "N#CCC(O)C(=O)CO", "delta_h_a_to_b_kcal_per_mol": -0.2, "delta_g_a_to_b_kcal_per_mol": -0.6}
{"tautomer_a": "NC(=O)C(O)C(O)CC(F)F", "tautomer_b": "NC(O)=C(O)C(O)CC(F)F", "delta_h_a_to_b_kcal_per_mol": 25.9, "delta_g_a_to_b_kcal_per_mol": 25.7}
{"tautomer_a": "NC(=O)C(O)C(O)CC(F)F", "tautomer_b": "NC(O)C(O)C(O)=CC(F)F", "delta_h_a_to_b_kcal_per_mol": 24.3, "delta_g_a_to_b_kcal_per_mol": 24.2}
{"tautomer_a": "NC(=O)C(O)C(O)CC(F)F", "tautomer_b": "NC(O)C(O)=C(O)CC(F)F", "delta_h_a_to_b_kcal_per_mol": 24.5, "delta_g_a_to_b_kcal_per_mol": 24.5}
{"tautomer_a": "NC(=O)C(O)C(O)CC(F)F", "tautomer_b": "NC(O)C(O)C(=O)CC(F)F", "delta_h_a_to_b_kcal_per_mol": 16.4, "delta_g_a_to_b_kcal_per_mol": 16.1}
{"tautomer_a": "NC(=O)C(O)C(O)CCCO", "tautomer_b": "NC(O)C(O)C(O)=CCCO", "delta_h_a_to_b_kcal_per_mol": 21.9, "delta_g_a_to_b_kcal_per_mol": 23.1}
{"tautomer_a": "NC(=O)C(O)C(O)CCCO", "tautomer_b": "N=C(O)C(O)C(O)CCCO", "delta_h_a_to_b_kcal_per_mol": 14.2, "delta_g_a_to_b_kcal_per_mol": 15.3}
{"tautomer_a": "NC(=O)C(O)C(O)CCCO", "tautomer_b": "NC(O)C(O)=C(O)CCCO", "delta_h_a_to_b_kcal_per_mol": 24.3, "delta_g_a_to_b_kcal_per_mol": 24.5}
{"tautomer_a": "NC(=O)C(O)C(O)CCCO", "tautomer_b": "NC(O)C(=O)C(O)CCCO", "delta_h_a_to_b_kcal_per_mol": 18.0, "delta_g_a_to_b_kcal_per_mol": 17.9}
{"tautomer_a": "NC(=O)CC(O)C(O)Cc1ccccc1", "tautomer_b": "N=C(O)CC(O)C(O)Cc1ccccc1", "delta_h_a_to_b_kcal_per_mol": 13.9, "delta_g_a_to_b_kcal_per_mol": 13.9}
{"tautomer_a": "NC(=O)CC(O)C(O)Cc1ccccc1", "tautomer_b": "NC(O)=CC(O)C(O)Cc1ccccc1", "delta_h_a_to_b_kcal_per_mol": 24.1, "delta_g_a_to_b_kcal_per_mol": 24.2}
{"tautomer_a": "NC(=O)CC(O)CO", "tautomer_b": "N=C(O)CC(O)CO", "delta_h_a_to_b_kcal_per_mol": 14.5, "delta_g_a_to_b_kcal_per_mol": 14.6}
{"tautomer_a": "NC(=O)CC(O)CO", "tautomer_b": "NC(O)=CC(O)CO", "delta_h_a_to_b_kcal_per_mol": 22.1, "delta_g_a_to_b_kcal_per_mol": 22.6}